## Conformers of C#C[C@H]1CCC[C@H]2CC[C@H](C#N)C[C@@H]2N[C@H]1OCC (computed, gas phase, atoms numbered as in the SMILES, hydrogens last, from a machine-learned potential, ±0.4 kJ/mol)

conformer,shape,energy above the lowest (kJ/mol)
1,N15-C16-O17-C18 -177°; C16-O17-C18-C19 166°; C6 on C7 equatorial; C11 on C10 equatorial; N15 on C14 equatorial,0.0
2,N15-C16-O17-C18 -161°; C16-O17-C18-C19 79°; C6 on C7 equatorial; C11 on C10 equatorial; N15 on C14 equatorial,5.6
3,N15-C16-O17-C18 -91°; C16-O17-C18-C19 170°; C6 on C7 equatorial; C11 on C10 equatorial; N15 on C14 equatorial,5.7
4,N15-C16-O17-C18 -82°; C16-O17-C18-C19 -84°; C6 on C7 equatorial; C11 on C10 equatorial; N15 on C14 equatorial,6.0
5,N15-C16-O17-C18 -128°; C16-O17-C18-C19 -72°; C6 on C7 equatorial; C11 on C10 equatorial; N15 on C14 equatorial,8.5